Conformers of COC(=O)[C@@]12C[C@@H]1CC[C@H]2COCS(=O)(=O)Nc1ccc(O)cc1, computed (isolated molecules, atoms numbered as in the SMILES, hydrogens last, machine-learned potential, ±0.1 kcal/mol)

| conformer | shape | relative energy (kcal/mol) |
| --- | --- | --- |
| 1 | C1-O2-C3-O4 -2°; O2-C3-C5-C6 15°; C9-C10-C11-O12 180°; C10-C11-O12-C13 179°; C11-O12-C13-S14 100°; hydrogen bond N17-H···O4 1.91 Å | 0.00 |
| 2 | C1-O2-C3-O4 6°; O2-C3-C5-C6 -128°; C9-C10-C11-O12 -177°; C10-C11-O12-C13 151°; C11-O12-C13-S14 -86° | 2.59 |
| 3 | C1-O2-C3-O4 -2°; O2-C3-C5-C6 123°; C9-C10-C11-O12 53°; C10-C11-O12-C13 107°; C11-O12-C13-S14 87° | 2.60 |
| 4 | C1-O2-C3-O4 -1°; O2-C3-C5-C6 136°; C9-C10-C11-O12 70°; C10-C11-O12-C13 171°; C11-O12-C13-S14 108° | 3.06 |
| 5 | C1-O2-C3-O4 -2°; O2-C3-C5-C6 125°; C9-C10-C11-O12 -70°; C10-C11-O12-C13 175°; C11-O12-C13-S14 84° | 3.91 |